Distorted molecules: calculated positions (bohr) and forces (hartree/bohr, ±0.00018); atoms in the order of the SMILES, hydrogens last

**FC(F)(F)/C=C/c1ccccc1**

Energy above the relaxed shape: 0.1606 hartree

19
positions, forces
F -0.220 6.678 4.342 -0.0166 -0.0014 0.0066
C 1.395 4.791 4.034 0.0715 0.0494 -0.0037
F 2.545 4.368 6.267 -0.0180 -0.0097 0.0129
F 3.322 5.794 2.701 0.0024 0.0046 -0.0183
C 0.378 2.557 2.930 0.0262 -0.0127 -0.0721
C 1.095 1.659 0.565 0.0095 0.0352 0.0538
C 0.195 -0.598 -0.657 -0.0719 0.0421 0.0555
C 1.021 -1.441 -2.840 0.2042 0.1242 -0.0304
C 0.410 -3.360 -4.027 -0.0650 -0.1800 -0.1293
C -2.067 -4.676 -3.222 0.1682 -0.0368 -0.1628
C -3.063 -3.835 -1.297 -0.0118 0.1178 0.1145
C -2.089 -1.585 -0.040 -0.0306 -0.0209 0.0429
H -0.908 2.105 4.282 -0.0481 -0.0450 0.0229
H 2.594 2.820 -0.347 -0.0128 -0.0143 0.0046
H 3.148 -0.412 -3.472 -0.0612 -0.0282 0.0137
H 1.678 -4.348 -5.868 -0.0436 0.0367 0.0592
H -2.221 -6.416 -4.248 -0.0210 -0.0061 0.0031
H -4.472 -4.775 -0.573 -0.0822 -0.0399 0.0453
H -3.009 -0.764 1.673 0.0007 -0.0150 -0.0182

**COc1ccc(O)[nH]1**

Energy above the relaxed shape: 0.0806 hartree

15
positions, forces
C 3.074 -2.410 3.244 -0.0197 0.0952 0.0260
O 0.540 -1.272 3.081 0.0176 -0.0142 0.0038
C -0.032 -0.212 0.807 -0.0259 -0.0306 0.0629
C 1.113 -0.134 -1.377 0.0829 0.0242 -0.0731
C -0.507 1.301 -3.152 0.0091 -0.0282 0.0410
C -2.668 1.581 -1.809 -0.0031 0.0092 -0.0198
O -4.877 2.511 -2.603 -0.0424 -0.1640 0.3033
N -2.472 0.691 0.622 0.0864 0.0154 -0.0911
H 4.408 -0.833 2.844 -0.0034 -0.0106 0.0070
H 3.338 -3.074 5.127 -0.0031 -0.0051 0.0098
H 3.372 -3.701 1.905 0.0041 -0.0581 -0.0516
H 3.239 -0.500 -1.811 -0.0464 0.0029 0.0134
H -0.010 1.930 -4.983 -0.0017 0.0019 -0.0121
H -4.809 3.261 -3.876 0.0230 0.1695 -0.2922
H -3.736 0.571 1.793 -0.0772 -0.0077 0.0727

**C=C[C@H](CC(=O)O)S/C=C\CC#N**

Energy above the relaxed shape: 0.0247 hartree

24
positions, forces
C 1.684 -3.668 3.201 0.0080 0.0040 0.0020
C 2.149 -1.163 3.034 0.0115 -0.0225 0.0444
C 1.394 0.369 0.879 0.0050 0.0284 0.0174
C 3.596 1.806 -0.184 0.0024 0.0318 -0.0346
C 2.951 2.985 -2.835 0.0174 0.0013 0.0307
O 1.266 2.248 -4.159 0.0052 0.0071 -0.0048
O 4.590 4.947 -3.462 -0.0132 -0.0396 0.0410
S -1.041 2.722 1.907 0.0146 -0.0037 -0.0108
C -3.626 0.735 2.429 0.0039 0.0178 0.0552
C -4.820 -0.661 0.768 0.0297 0.0095 -0.0360
C -4.096 -0.782 -2.006 -0.0297 0.0690 -0.0073
C -2.996 -3.077 -2.738 0.0323 -0.0686 -0.0147
N -2.034 -5.028 -3.190 -0.0163 0.0336 0.0065
H 0.785 -4.724 1.678 0.0003 0.0051 0.0022
H 2.323 -4.797 4.821 -0.0040 0.0089 -0.0071
H 3.113 -0.208 4.693 -0.0124 -0.0098 -0.0239
H 0.644 -0.798 -0.518 -0.0160 -0.0172 -0.0249
H 4.248 3.353 1.018 -0.0017 -0.0026 0.0018
H 5.231 0.622 -0.553 0.0007 -0.0066 0.0030
H 3.994 5.401 -5.044 -0.0092 0.0180 -0.0423
H -4.201 0.816 4.492 0.0005 -0.0053 -0.0307
H -6.352 -1.710 1.314 -0.0350 -0.0265 0.0134
H -5.910 -0.434 -3.117 0.0229 -0.0074 0.0099
H -2.787 0.870 -2.542 -0.0169 -0.0248 0.0095